# Vibrations, computed (gas phase, harmonic)

## CC(C)(C)[C@H](CC(F)(F)F)c1nc(OC(=O)[C@@H]2CCCSC2)c[nH]1, C16H23F3N2O2S

Vibrational wavenumbers, cm⁻¹: 15, 17, 31, 40, 45, 59, 61, 69, 92, 121, 142, 156, 185, 187, 218, 223, 258, 259, 271, 284, 295, 303, 311, 322, 342, 364, 382, 387, 404, 413, 428, 432, 487, 489, 514, 535, 542, 603, 651, 660, 671, 686, 708, 738, 754, 764, 788, 800, 804, 831, 846, 858, 886, 923, 932, 951, 954, 958, 963, 966, 997, 1019, 1039, 1042, 1059, 1070, 1083, 1094, 1105, 1119, 1133, 1145, 1182, 1197, 1206, 1216, 1238, 1253, 1260, 1271, 1274, 1282, 1295, 1297, 1317, 1323, 1338, 1341, 1365, 1377, 1387, 1396, 1401, 1406, 1412, 1424, 1434, 1470, 1472, 1479, 1485, 1487, 1493, 1496, 1502, 1503, 1514, 1518, 1525, 1566, 1603, 1794, 3019, 3021, 3027, 3030, 3032, 3035, 3037, 3051, 3060, 3081, 3089, 3095, 3101, 3104, 3105, 3109, 3112, 3114, 3120, 3126, 3148, 3333, 3671
Zero-point energy: 1009 kJ/mol
Entropy at 298.15 K (vibrations below 60 cm^-1 counted as 60): 691.0 J/(mol K)
Rotational constants (GHz): 0.423, 0.083, 0.078

## C=Cc1cccc(C(=O)NCC(C)=O)c1, C12H13NO2

Vibrational wavenumbers, cm⁻¹: 15, 19, 45, 56, 67, 78, 131, 148, 195, 211, 237, 275, 327, 405, 420, 445, 461, 472, 503, 533, 570, 614, 656, 674, 718, 768, 780, 823, 859, 866, 928, 932, 941, 946, 984, 994, 1014, 1016, 1066, 1092, 1118, 1123, 1176, 1196, 1205, 1235, 1251, 1287, 1308, 1337, 1349, 1386, 1410, 1458, 1470, 1473, 1486, 1493, 1516, 1549, 1626, 1654, 1682, 1722, 1777, 3029, 3049, 3058, 3120, 3151, 3160, 3169, 3176, 3185, 3204, 3208, 3248, 3624
Zero-point energy: 592 kJ/mol
Entropy at 298.15 K (vibrations below 60 cm^-1 counted as 60): 522.0 J/(mol K)
Rotational constants (GHz): 1.560, 0.252, 0.220